## Computed torsional profiles (gas phase, the rest relaxed at each angle, atoms numbered as in the SMILES, hydrogens last, ±0.1 kcal/mol)

### Cc1ccc(C2=CC2)cc1

{"c4_c5_c6_c7_angle_degrees": 0, "torsional_energy_kcal_per_mol": 0.0}
{"c4_c5_c6_c7_angle_degrees": 60, "torsional_energy_kcal_per_mol": 2.8}
{"c4_c5_c6_c7_angle_degrees": 120, "torsional_energy_kcal_per_mol": 2.8}
{"c4_c5_c6_c7_angle_degrees": 180, "torsional_energy_kcal_per_mol": 0.0}
{"c4_c5_c6_c7_angle_degrees": 240, "torsional_energy_kcal_per_mol": 2.8}
{"c4_c5_c6_c7_angle_degrees": 300, "torsional_energy_kcal_per_mol": 2.8}

### N#CC[C@@H]1CC(=O)N1

{"c2_c3_c4_c5_angle_degrees": 0, "torsional_energy_kcal_per_mol": 4.1}
{"c2_c3_c4_c5_angle_degrees": 60, "torsional_energy_kcal_per_mol": 1.4}
{"c2_c3_c4_c5_angle_degrees": 120, "torsional_energy_kcal_per_mol": 3.8}
{"c2_c3_c4_c5_angle_degrees": 180, "torsional_energy_kcal_per_mol": 0.4}
{"c2_c3_c4_c5_angle_degrees": 240, "torsional_energy_kcal_per_mol": 3.7}
{"c2_c3_c4_c5_angle_degrees": 300, "torsional_energy_kcal_per_mol": 0.8}

### C=CC(=C)Br

{"c1_c2_c3_c4_angle_degrees": 0, "torsional_energy_kcal_per_mol": 3.6}
{"c1_c2_c3_c4_angle_degrees": 60, "torsional_energy_kcal_per_mol": 3.1}
{"c1_c2_c3_c4_angle_degrees": 120, "torsional_energy_kcal_per_mol": 5.0}
{"c1_c2_c3_c4_angle_degrees": 180, "torsional_energy_kcal_per_mol": 0.0}
{"c1_c2_c3_c4_angle_degrees": 240, "torsional_energy_kcal_per_mol": 5.0}
{"c1_c2_c3_c4_angle_degrees": 300, "torsional_energy_kcal_per_mol": 3.1}

### C#C/C(C=O)=C/C=C

{"c2_c3_c4_o5_angle_degrees": 0, "torsional_energy_kcal_per_mol": 0.9}
{"c2_c3_c4_o5_angle_degrees": 60, "torsional_energy_kcal_per_mol": 4.9}
{"c2_c3_c4_o5_angle_degrees": 120, "torsional_energy_kcal_per_mol": 3.4}
{"c2_c3_c4_o5_angle_degrees": 180, "torsional_energy_kcal_per_mol": 0.0}
{"c2_c3_c4_o5_angle_degrees": 240, "torsional_energy_kcal_per_mol": 3.4}
{"c2_c3_c4_o5_angle_degrees": 300, "torsional_energy_kcal_per_mol": 4.9}